Computed positions (Å), relaxed positions (Å), forces (eV/Å, ±0.009) and work on the way back, half of force times distance (eV), distorted molecules. Atoms in the order of the SMILES, hydrogens last

## CC(C)C1=CCCC1

atom x y z x0 y0 z0 Fx Fy Fz work
C1 -0.185 -0.260 -2.426 -0.203 -0.239 -2.432 -2.516 2.701 -2.220 0.058
C2 -0.663 0.460 -1.174 -0.674 0.456 -1.162 0.692 -1.192 0.136 -0.001
C3 -2.079 0.129 -0.905 -2.145 0.128 -0.891 -4.767 -0.574 -1.026 0.150
C4 0.183 0.139 0.066 0.165 0.122 0.034 0.375 -0.249 -2.000 0.031
C5 1.220 -0.713 0.071 1.146 -0.783 0.126 0.996 -1.535 0.376 0.027
C6 1.806 -0.900 1.519 1.704 -0.878 1.522 -0.717 5.272 -2.941 0.090
C7 1.205 0.374 2.197 1.183 0.413 2.178 -0.983 -1.147 -4.260 0.029
C8 -0.087 0.732 1.392 -0.075 0.780 1.375 0.549 -1.320 0.209 -0.030
H9 -0.704 0.258 -3.458 -0.812 0.071 -3.281 0.247 -2.094 2.824 0.432
H10 -0.254 -1.298 -2.249 -0.293 -1.321 -2.332 -0.362 -1.219 -0.681 0.049
H11 0.749 0.017 -2.761 0.837 -0.002 -2.653 2.680 0.266 0.239 0.128
H12 -0.674 1.493 -1.392 -0.603 1.539 -1.314 0.452 1.437 0.109 0.053
H13 -2.887 0.441 -1.771 -2.764 0.416 -1.740 2.279 -0.341 1.819 0.173
H14 -2.384 -0.940 -0.779 -2.263 -0.945 -0.732 1.023 0.390 -0.185 0.057
H15 -2.498 0.565 0.013 -2.517 0.644 -0.009 0.353 0.315 -0.248 0.012
H16 1.522 -1.426 -0.760 1.482 -1.414 -0.685 -0.389 1.316 0.976 0.052
H17 1.413 -1.715 1.901 1.316 -1.768 2.026 -1.385 -4.148 1.973 0.300
H18 2.843 -0.759 1.666 2.791 -0.948 1.546 1.221 -0.750 -0.385 0.062
H19 1.982 1.072 2.121 1.928 1.198 2.049 0.486 1.562 0.123 0.081
H20 0.925 0.153 3.111 0.994 0.305 3.244 -0.803 -0.651 4.828 0.244
H21 -0.262 1.751 1.333 -0.222 1.858 1.291 -0.090 2.289 -0.155 0.124
H22 -1.065 0.352 1.741 -0.977 0.371 1.840 0.663 -0.327 0.493 0.050

Sum of the work: 2.173 eV. Energy above the relaxed shape: 2.252 eV

## CNC(=O)CC(=O)O

atom x y z x0 y0 z0 Fx Fy Fz work
C1 -0.390 1.659 1.854 -0.409 1.650 1.854 -2.012 -1.410 0.975 0.025
N2 -0.141 0.910 0.662 -0.136 0.878 0.661 -1.352 -1.979 -0.422 0.028
C3 -0.807 -0.297 0.447 -0.763 -0.293 0.455 2.203 1.586 0.086 0.052
O4 -1.618 -0.782 1.191 -1.616 -0.739 1.205 -0.716 0.072 0.507 0.004
C5 -0.409 -1.056 -0.798 -0.421 -1.060 -0.816 -1.136 -0.924 -0.819 0.016
C6 0.894 -0.849 -1.470 0.910 -0.823 -1.471 2.599 1.715 -0.924 0.044
O7 1.614 0.170 -1.432 1.591 0.171 -1.393 -1.785 -2.218 0.153 0.022
O8 1.281 -1.904 -2.264 1.271 -1.876 -2.221 -1.901 0.471 1.566 0.050
H9 -1.514 1.791 1.978 -1.480 1.803 1.958 1.431 -0.031 -0.102 0.025
H10 -0.033 1.119 2.758 -0.055 1.137 2.748 -0.134 0.406 -0.479 0.008
H11 0.080 2.586 1.755 0.090 2.610 1.768 0.623 1.425 0.073 0.021
H12 0.627 1.119 0.058 0.630 1.116 0.050 0.283 0.076 -0.252 0.001
H13 -1.184 -0.808 -1.566 -1.185 -0.810 -1.557 0.522 -0.231 0.429 0.002
H14 -0.550 -2.134 -0.583 -0.539 -2.118 -0.603 0.105 0.653 -0.138 0.007
H15 2.083 -1.613 -2.657 2.111 -1.640 -2.637 1.270 0.389 -0.660 0.006

Sum of the work: 0.312 eV. Energy above the relaxed shape: 0.320 eV

## O=C(O)N(c1ccncc1)[N+](=O)[O-]

atom x y z x0 y0 z0 Fx Fy Fz work
O1 -0.766 -2.044 1.165 -0.730 -2.115 1.170 2.133 -4.600 -2.778 0.195
C2 -1.082 -1.047 1.616 -1.061 -1.071 1.642 -0.671 3.383 0.402 -0.042
O3 -1.856 -0.940 2.613 -1.771 -0.921 2.735 -1.050 1.045 1.936 0.083
N4 -0.617 0.197 0.932 -0.655 0.130 0.958 0.341 -2.274 0.073 0.071
C5 0.206 0.045 -0.256 0.139 0.002 -0.232 -1.275 -0.166 -0.109 0.045
C6 -0.477 0.064 -1.484 -0.462 0.088 -1.475 2.279 -0.119 0.794 0.019
C7 0.348 -0.099 -2.613 0.353 -0.055 -2.593 -1.575 0.626 -0.364 0.006
N8 1.630 -0.264 -2.550 1.668 -0.269 -2.528 2.258 -0.191 1.737 0.062
C9 2.221 -0.313 -1.291 2.218 -0.353 -1.315 0.547 -0.699 -2.148 0.039
C10 1.585 -0.211 -0.099 1.499 -0.225 -0.132 -4.889 1.227 -6.106 0.302
N11 -0.900 1.393 1.342 -0.916 1.430 1.378 -2.985 2.786 4.183 0.151
O12 -1.655 1.552 2.478 -1.586 1.585 2.401 2.101 -1.054 -2.931 0.168
O13 -0.541 2.363 0.750 -0.466 2.320 0.701 0.581 0.285 -0.758 0.034
H14 -1.905 0.014 2.883 -1.897 0.036 2.901 -0.195 0.315 -0.157 0.001
H15 -1.520 0.219 -1.583 -1.524 0.258 -1.574 -0.717 0.125 0.172 0.005
H16 -0.067 -0.009 -3.624 -0.073 0.006 -3.585 -0.005 -0.231 0.437 0.007
H17 3.273 -0.542 -1.295 3.283 -0.534 -1.284 0.228 0.116 -0.216 0.000
H18 1.971 -0.310 0.765 1.982 -0.309 0.829 2.891 -0.574 5.834 0.202

Sum of the work: 1.349 eV. Energy above the relaxed shape: 1.345 eV

## C=C[C@@H](S/C=C\CCO)[C@H]1CO1

atom x y z x0 y0 z0 Fx Fy Fz work
C1 0.433 0.509 3.907 0.368 0.452 3.873 -1.852 -2.256 -3.418 0.183
C2 -0.454 0.576 2.821 -0.386 0.620 2.788 3.293 0.028 2.654 0.069
C3 -0.423 -0.301 1.640 -0.400 -0.289 1.595 0.201 0.140 -0.633 0.017
S4 0.072 0.703 0.159 0.058 0.732 0.150 0.019 0.552 0.733 0.005
C5 -0.555 -0.251 -1.123 -0.575 -0.278 -1.142 -0.816 -2.216 -2.578 0.063
C6 -0.826 0.171 -2.421 -0.840 0.172 -2.376 0.529 -0.373 4.263 0.092
C7 -0.661 1.549 -2.777 -0.630 1.572 -2.854 0.079 1.684 -4.951 0.211
C8 0.665 1.722 -3.664 0.656 1.689 -3.667 -1.493 -4.943 0.510 0.088
O9 1.771 1.405 -2.864 1.806 1.408 -2.893 1.029 2.283 -0.719 0.032
C10 0.496 -1.434 1.812 0.501 -1.481 1.732 -1.597 -2.025 -1.384 0.099
C11 -0.035 -2.708 2.312 0.011 -2.723 2.326 0.488 0.293 0.470 0.012
O12 0.120 -2.603 0.913 0.172 -2.603 0.908 0.378 0.917 0.581 0.008
H13 1.069 -0.409 3.908 1.048 -0.381 3.981 -0.335 1.163 0.620 0.042
H14 0.303 1.153 4.735 0.316 1.155 4.692 0.292 0.513 0.579 -0.010
H15 -0.988 1.459 2.729 -1.048 1.474 2.722 -1.483 1.403 -0.091 0.055
H16 -1.408 -0.713 1.440 -1.420 -0.639 1.420 -0.242 0.088 -0.122 0.006
H17 -0.650 -1.364 -0.929 -0.713 -1.319 -0.884 0.117 1.479 0.002 0.030
H18 -1.157 -0.522 -3.136 -1.190 -0.555 -3.100 -0.288 -0.859 -0.714 0.006
H19 -1.493 1.932 -3.468 -1.468 1.880 -3.484 0.799 -0.679 0.856 0.021
H20 -0.582 2.269 -2.034 -0.574 2.258 -2.008 0.121 0.852 1.888 0.020
H21 0.805 2.685 -3.983 0.779 2.709 -4.029 0.177 2.265 -0.973 0.047
H22 0.597 0.933 -4.557 0.603 1.026 -4.538 0.057 1.885 1.464 0.102
H23 1.713 0.567 -2.478 1.671 0.558 -2.465 -0.509 -1.887 0.668 0.024
H24 1.539 -1.293 1.780 1.563 -1.264 1.776 0.994 0.328 0.190 0.016
H25 0.756 -3.278 2.794 0.707 -3.397 2.808 -0.621 -0.527 0.139 0.048
H26 -1.074 -2.755 2.675 -1.017 -2.773 2.664 0.661 -0.107 -0.034 0.020

Sum of the work: 1.305 eV. Energy above the relaxed shape: 1.333 eV

## N#Cc1ccc(C(=O)C(=O)c2cccs2)cc1

atom x y z x0 y0 z0 Fx Fy Fz work
N1 -2.391 -4.873 3.212 -2.389 -4.869 3.196 0.824 1.713 -1.547 0.017
C2 -2.041 -4.014 2.480 -2.060 -4.010 2.493 -1.366 -2.268 2.076 0.022
C3 -1.690 -2.941 1.630 -1.654 -2.942 1.623 2.496 -0.417 0.393 0.044
C4 -2.626 -2.118 1.076 -2.622 -2.130 1.025 -2.051 -0.264 -0.297 0.005
C5 -2.221 -1.133 0.221 -2.224 -1.098 0.195 -0.997 2.485 -1.459 0.064
C6 -0.879 -0.853 -0.046 -0.867 -0.874 -0.050 0.906 -1.183 0.642 0.017
C7 -0.514 0.284 -0.932 -0.506 0.285 -0.914 1.372 -0.278 0.343 0.008
O8 -1.304 1.083 -1.341 -1.333 1.073 -1.319 -0.972 0.668 -0.426 0.006
C9 0.987 0.443 -1.364 0.954 0.450 -1.346 -0.917 -0.075 0.272 0.017
O10 1.549 -0.542 -1.804 1.553 -0.516 -1.782 0.275 0.315 0.018 0.005
C11 1.575 1.792 -1.258 1.544 1.778 -1.244 -2.172 -1.012 0.445 0.044
C12 0.982 2.955 -0.808 0.985 2.951 -0.786 0.106 0.212 0.298 0.003
C13 1.902 4.023 -0.810 1.902 4.025 -0.812 0.141 -0.943 -0.667 0.000
C14 3.126 3.648 -1.311 3.131 3.642 -1.284 -0.631 -0.311 0.480 0.006
S15 3.154 1.979 -1.675 3.189 1.992 -1.702 2.285 0.595 -0.725 0.054
C16 0.119 -1.666 0.562 0.096 -1.690 0.545 -2.209 -0.793 0.550 0.030
C17 -0.303 -2.739 1.410 -0.297 -2.723 1.386 -0.346 1.993 -1.441 0.032
H18 -3.707 -2.318 1.250 -3.668 -2.314 1.218 1.032 0.285 -0.118 0.023
H19 -2.970 -0.441 -0.284 -2.950 -0.450 -0.274 0.946 -1.107 0.773 0.018
H20 -0.037 3.039 -0.470 -0.042 3.029 -0.468 -0.050 -0.119 -0.093 0.001
H21 1.685 5.015 -0.537 1.668 5.031 -0.500 -0.290 0.959 0.364 0.017
H22 3.959 4.301 -1.388 4.005 4.258 -1.409 0.660 0.064 -0.229 0.016
H23 1.142 -1.503 0.347 1.144 -1.532 0.350 0.749 0.029 -0.006 0.000
H24 0.447 -3.344 1.856 0.439 -3.359 1.856 0.209 -0.549 0.358 0.003

Sum of the work: 0.451 eV. Energy above the relaxed shape: 0.454 eV